## Computed electron affinities of radicals (isolated molecules, 298.15 K, from a machine-learned potential, ±1.8 kJ/mol)

radical: anion, electron affinity (kJ/mol)
CN(C)[CH]S(C)=O: CN(C)[CH-]S(C)=O, 126.5
CCOC(=O)[CH]S: CCOC(=O)[CH-]S, 160.3
[CH2]S(=O)CN(C)C: [CH2-]S(=O)CN(C)C, 162.2
[O]C(=C=O)CC(F)(F)F: O=C=C([O-])CC(F)(F)F, 163.1
CCOC(=O)C[S]: CCOC(=O)C[S-], 230.0
O=Cc1cc(NC(=O)[CH]Oc2conn2)ccc1Cl: O=Cc1cc(NC(=O)[CH-]Oc2conn2)ccc1Cl, 244.4
O=Cc1cc([N]C(=O)COc2conn2)ccc1Cl: O=Cc1cc([N-]C(=O)COc2conn2)ccc1Cl, 344.2